Computed enthalpies of isomers of C7H12O (gas phase, 298.15 K, ±0.8 kJ/mol)

isomer: ΔH relative to the lowest isomer listed (kJ/mol)
C=C(C)C/C=C\OC: 4.9
C=C(C)C/C=C/OC: 0.0